Computed forces (±0.009 eV/Å), one bond to hydrogen stretched or pressed. Atoms in the order of the SMILES, hydrogens last

molecule                      bond    relaxed length (Å)  length (Å)  force on H, away from its neighbour (eV/Å)  energy above the relaxed shape (eV)
C=C[C@@H](C#N)N/C=C\c1ccncc1  C1–H15  1.08                1.29        -4.20                                       0.55
CC(=O)C/C=C(\C)CCl            C1–H12  1.09                1.20        -2.62                                       0.16